## Geometry, calculated (gas phase, Å, at the energy minimum)

### OCC#CCl, C3H3ClO

Rotational constants (GHz): 26.802, 1.359, 1.307

8
OCC#CCl C3H3ClO
O -0.6552 -1.0868 1.2307
C -0.0888 0.1678 0.8992
C 0.0854 0.3523 -0.5445
C 0.2419 0.4690 -1.7338
Cl 0.4414 0.6389 -3.3495
H -0.1236 -1.7699 0.8176
H 0.8737 0.3101 1.3959
H -0.7747 0.9187 1.2843

### OCC#COC(F)(F)F, C4H3F3O2

Rotational constants (GHz): 4.445, 0.676, 0.665

12
OCC#COC(F)(F)F C4H3F3O2
O -2.4859 1.5906 0.5315
C -1.9918 0.8173 -0.5459
C -0.8731 -0.0516 -0.1707
C 0.0647 -0.7282 0.1513
O 1.0438 -1.5308 0.5259
C 2.3105 -1.0609 0.2707
F 2.5407 0.0774 0.9034
F 2.5024 -0.8625 -1.0220
F 3.1441 -1.9780 0.7021
H -1.7481 2.0651 0.9191
H -1.6809 1.4520 -1.3786
H -2.8265 0.2096 -0.8869

### OCCC#CCBr, C5H7BrO

Rotational constants (GHz): 3.579, 0.657, 0.569

14
OCCC#CCBr C5H7BrO
O 0.8341 -1.5405 1.5165
C 0.6026 -0.2240 1.9669
C 0.9837 0.8203 0.9185
C 0.2018 0.6282 -0.3003
C -0.4657 0.3799 -1.2745
C -1.2574 0.0856 -2.4483
Br -2.1052 -1.6719 -2.2965
H 0.2942 -1.6827 0.7339
H -0.4427 -0.0842 2.2544
H 1.2223 -0.0909 2.8508
H 2.0454 0.7301 0.6883
H 0.8096 1.8197 1.3200
H -2.0702 0.7908 -2.5826
H -0.6525 0.0396 -3.3472

### OCCCC#COc1ccccc1, C11H12O2

Rotational constants (GHz): 1.640, 0.361, 0.312

25
OCCCC#COc1ccccc1 C11H12O2
O 1.6272 -2.4911 -1.7258
C 2.3698 -2.0041 -0.6121
C 2.0340 -2.8660 0.5826
C 0.5468 -2.8296 0.9418
C 0.0737 -1.4811 1.2612
C -0.2768 -0.3554 1.5015
O -0.6660 0.8573 1.8101
C -1.1253 1.6608 0.7718
C -1.1752 1.2330 -0.5444
C -1.6506 2.1165 -1.5110
C -2.0655 3.3949 -1.1624
C -2.0063 3.7987 0.1692
C -1.5347 2.9331 1.1452
H 1.8193 -1.9353 -2.4816
H 2.1070 -0.9637 -0.4028
H 3.4427 -2.0572 -0.8139
H 2.6267 -2.5251 1.4326
H 2.3194 -3.8967 0.3674
H 0.3610 -3.4837 1.7942
H -0.0325 -3.2199 0.1055
H -0.8540 0.2344 -0.8027
H -1.6968 1.7951 -2.5418
H -2.4341 4.0718 -1.9192
H -2.3297 4.7907 0.4505
H -1.4800 3.2228 2.1841

### OCCCC#Cc1ccccc1, C11H12O

Rotational constants (GHz): 2.317, 0.411, 0.361

24
OCCCC#Cc1ccccc1 C11H12O
O -2.0743 -0.9765 -1.5453
C -3.2877 -0.5851 -0.9288
C -3.2673 0.8390 -0.3948
C -2.4652 1.0059 0.9002
C -1.0461 0.6759 0.7564
C 0.1203 0.3906 0.6069
C 1.4963 0.0529 0.4017
C 1.9523 -0.2795 -0.8786
C 3.2860 -0.6072 -1.0803
C 4.1770 -0.6049 -0.0122
C 3.7287 -0.2751 1.2627
C 2.3958 0.0510 1.4726
H -1.3645 -0.8242 -0.9146
H -4.0505 -0.6749 -1.6999
H -3.5522 -1.2776 -0.1209
H -4.2946 1.1493 -0.1935
H -2.8681 1.4984 -1.1663
H -2.8970 0.3710 1.6771
H -2.5499 2.0347 1.2529
H 1.2566 -0.2775 -1.7061
H 3.6296 -0.8631 -2.0724
H 5.2153 -0.8574 -0.1725
H 4.4180 -0.2719 2.0949
H 2.0415 0.3064 2.4608